Computed bond dissociation enthalpy by substituent (gas phase, 298.15 K, machine-learned potential, ±0.5 kcal/mol)

{"substituent": "4-aminophenyl", "molecule": "C[Si](C)(C)COCc1ccc(N)cc1", "product": "C[Si](C)(C)C[O] + [CH2]c1ccc(N)cc1", "bond_dissociation_enthalpy_kcal_per_mol": 63.3}
{"substituent": "4-pyridyl", "molecule": "C[Si](C)(C)COCc1ccncc1", "product": "C[Si](C)(C)C[O] + [CH2]c1ccncc1", "bond_dissociation_enthalpy_kcal_per_mol": 64.8}
{"substituent": "H", "molecule": "COC[Si](C)(C)C", "product": "[CH3] + C[Si](C)(C)C[O]", "bond_dissociation_enthalpy_kcal_per_mol": 74.1}
{"substituent": "chloromethyl", "molecule": "C[Si](C)(C)COCCCl", "product": "C[Si](C)(C)C[O] + [CH2]CCl", "bond_dissociation_enthalpy_kcal_per_mol": 75.7}
{"substituent": "cyclobutyl", "molecule": "C[Si](C)(C)COCC1CCC1", "product": "C[Si](C)(C)C[O] + [CH2]C1CCC1", "bond_dissociation_enthalpy_kcal_per_mol": 75.9}
{"substituent": "acetoxy", "molecule": "CC(=O)OCOC[Si](C)(C)C", "product": "[CH2]OC(C)=O + C[Si](C)(C)C[O]", "bond_dissociation_enthalpy_kcal_per_mol": 79.8}

{"substituent": "carboxy", "molecule": "CC(=O)Oc1cccc(C(=O)O)c1", "product": "CC(=O)Oc1[c]ccc(C(=O)O)c1 + [H]", "bond_dissociation_enthalpy_kcal_per_mol": 113.7}
{"substituent": "H", "molecule": "phenyl acetate, CC(=O)Oc1ccccc1", "product": "CC(=O)Oc1[c]cccc1 + [H]", "bond_dissociation_enthalpy_kcal_per_mol": 113.9}
{"substituent": "methyl", "molecule": "CC(=O)Oc1cccc(C)c1", "product": "CC(=O)Oc1[c]ccc(C)c1 + [H]", "bond_dissociation_enthalpy_kcal_per_mol": 114.1}
{"substituent": "vinyl", "molecule": "C=Cc1cccc(OC(C)=O)c1", "product": "C=Cc1cc[c]c(OC(C)=O)c1 + [H]", "bond_dissociation_enthalpy_kcal_per_mol": 114.1}
{"substituent": "ethyl", "molecule": "CCc1cccc(OC(C)=O)c1", "product": "CCc1cc[c]c(OC(C)=O)c1 + [H]", "bond_dissociation_enthalpy_kcal_per_mol": 114.2}
{"substituent": "methylsulfonyl", "molecule": "CC(=O)Oc1cccc(S(C)(=O)=O)c1", "product": "CC(=O)Oc1[c]ccc(S(C)(=O)=O)c1 + [H]", "bond_dissociation_enthalpy_kcal_per_mol": 114.3}
{"substituent": "hydroxy", "molecule": "CC(=O)Oc1cccc(O)c1", "product": "CC(=O)Oc1[c]ccc(O)c1 + [H]", "bond_dissociation_enthalpy_kcal_per_mol": 114.6}
{"substituent": "methoxy", "molecule": "COc1cccc(OC(C)=O)c1", "product": "COc1cc[c]c(OC(C)=O)c1 + [H]", "bond_dissociation_enthalpy_kcal_per_mol": 114.8}
{"substituent": "trifluoromethyl", "molecule": "CC(=O)Oc1cccc(C(F)(F)F)c1", "product": "CC(=O)Oc1[c]ccc(C(F)(F)F)c1 + [H]", "bond_dissociation_enthalpy_kcal_per_mol": 115.1}

{"substituent": "isopropyl", "molecule": "isopropylcyclohexane, CC(C)C1CCCCC1", "product": "CC(C)C1CC[CH]CC1 + [H]", "bond_dissociation_enthalpy_kcal_per_mol": 99.0}
{"substituent": "acetyl", "molecule": "acetylcyclohexane, CC(=O)C1CCCCC1", "product": "CC(=O)C1CC[CH]CC1 + [H]", "bond_dissociation_enthalpy_kcal_per_mol": 99.0}
{"substituent": "tert-butyl", "molecule": "tert-butylcyclohexane, CC(C)(C)C1CCCCC1", "product": "CC(C)(C)C1CC[CH]CC1 + [H]", "bond_dissociation_enthalpy_kcal_per_mol": 99.0}
{"substituent": "methyl", "molecule": "methylcyclohexane, CC1CCCCC1", "product": "CC1CC[CH]CC1 + [H]", "bond_dissociation_enthalpy_kcal_per_mol": 99.0}
{"substituent": "benzyl", "molecule": "benzylcyclohexane, c1ccc(CC2CCCCC2)cc1", "product": "[CH]1CCC(Cc2ccccc2)CC1 + [H]", "bond_dissociation_enthalpy_kcal_per_mol": 99.0}
{"substituent": "ethyl", "molecule": "ethylcyclohexane, CCC1CCCCC1", "product": "CCC1CC[CH]CC1 + [H]", "bond_dissociation_enthalpy_kcal_per_mol": 99.0}
{"substituent": "phenyl", "molecule": "phenylcyclohexane, c1ccc(C2CCCCC2)cc1", "product": "[CH]1CCC(c2ccccc2)CC1 + [H]", "bond_dissociation_enthalpy_kcal_per_mol": 99.0}
{"substituent": "amino", "molecule": "aminocyclohexane, NC1CCCCC1", "product": "NC1CC[CH]CC1 + [H]", "bond_dissociation_enthalpy_kcal_per_mol": 99.1}
{"substituent": "mercapto", "molecule": "mercaptocyclohexane, SC1CCCCC1", "product": "SC1CC[CH]CC1 + [H]", "bond_dissociation_enthalpy_kcal_per_mol": 99.2}
{"substituent": "acetamido", "molecule": "acetamidocyclohexane, CC(=O)NC1CCCCC1", "product": "CC(=O)NC1CC[CH]CC1 + [H]", "bond_dissociation_enthalpy_kcal_per_mol": 99.2}
{"substituent": "methylthio", "molecule": "methylthiocyclohexane, CSC1CCCCC1", "product": "CSC1CC[CH]CC1 + [H]", "bond_dissociation_enthalpy_kcal_per_mol": 99.2}
{"substituent": "ethynyl", "molecule": "ethynylcyclohexane, C#CC1CCCCC1", "product": "C#CC1CC[CH]CC1 + [H]", "bond_dissociation_enthalpy_kcal_per_mol": 99.2}
{"substituent": "methoxy", "molecule": "methoxycyclohexane, COC1CCCCC1", "product": "COC1CC[CH]CC1 + [H]", "bond_dissociation_enthalpy_kcal_per_mol": 99.2}
{"substituent": "cyano", "molecule": "cyanocyclohexane, N#CC1CCCCC1", "product": "N#CC1CC[CH]CC1 + [H]", "bond_dissociation_enthalpy_kcal_per_mol": 99.2}
{"substituent": "hydroxy", "molecule": "cyclohexanol, OC1CCCCC1", "product": "OC1CC[CH]CC1 + [H]", "bond_dissociation_enthalpy_kcal_per_mol": 99.2}
{"substituent": "carboxy", "molecule": "carboxycyclohexane, O=C(O)C1CCCCC1", "product": "O=C(O)C1CC[CH]CC1 + [H]", "bond_dissociation_enthalpy_kcal_per_mol": 99.2}
{"substituent": "methoxycarbonyl", "molecule": "methoxycarbonylcyclohexane, COC(=O)C1CCCCC1", "product": "COC(=O)C1CC[CH]CC1 + [H]", "bond_dissociation_enthalpy_kcal_per_mol": 99.2}
{"substituent": "trifluoromethyl", "molecule": "trifluoromethylcyclohexane, FC(F)(F)C1CCCCC1", "product": "FC(F)(F)C1CC[CH]CC1 + [H]", "bond_dissociation_enthalpy_kcal_per_mol": 99.3}
{"substituent": "bromo", "molecule": "bromocyclohexane, BrC1CCCCC1", "product": "BrC1CC[CH]CC1 + [H]", "bond_dissociation_enthalpy_kcal_per_mol": 99.3}
{"substituent": "methylsulfonyl", "molecule": "methylsulfonylcyclohexane, CS(=O)(=O)C1CCCCC1", "product": "CS(=O)(=O)C1CC[CH]CC1 + [H]", "bond_dissociation_enthalpy_kcal_per_mol": 99.4}